Geometry (calculated, isolated molecules, Å, at the energy minimum)

33
C14H17NO
O -0.21 2.15 1.28
C -1.77 -0.29 3.16
C -1.31 0.24 2.18
H -1.66 -1.22 0.05
C -0.81 -1.10 -1.89
H 2.35 -1.31 -1.18
C -0.74 0.89 0.99
H 1.26 -2.96 -3.69
H -2.79 0.98 0.01
C 0.13 -0.08 0.14
C 1.00 -1.27 0.49
H 2.26 3.53 3.02
C 0.43 -1.82 -1.96
H 0.40 -2.00 1.05
H 1.80 -2.90 -0.71
C 1.40 3.52 2.34
C -1.15 -0.49 -0.58
C 1.47 -1.87 -0.86
H 0.69 0.59 -0.53
H 0.62 4.15 2.76
H -2.18 -0.76 4.02
H -1.41 1.67 -0.90
C 0.50 -2.36 -3.22
H 1.68 1.47 1.74
H 1.71 3.94 1.39
C -1.45 -1.24 -3.09
N -0.64 -2.00 -3.90
H 0.60 1.68 3.12
H 1.87 -1.02 1.09
C 0.90 2.11 2.16
H -2.39 -0.87 -3.44
H -0.84 -2.25 -4.85
C -1.73 0.89 -0.21

Structure: C#C[C@]1(OCC)C[C@H]2c3c[nH]cc3CC[C@@H]21